A distorted molecule: calculated positions (Å) and forces (kcal/mol/Å, ±0.2); atoms in the order of the SMILES, hydrogens last

CC(=O)O/C=C\C=N\c1ccc(N)cc1

Energy above the relaxed shape: 13.2 kcal/mol

Positions:
C1 4.147 2.749 -0.479
C2 4.402 1.241 -0.663
O3 5.502 0.726 -0.836
O4 3.247 0.563 -0.546
C5 3.315 -0.798 -0.648
C6 2.205 -1.518 -0.558
C7 0.863 -0.985 -0.296
N8 -0.138 -1.749 -0.233
C9 -1.377 -1.117 0.098
C10 -1.537 -0.086 0.994
C11 -2.842 0.400 1.265
C12 -3.962 -0.151 0.697
N13 -5.213 0.354 0.900
C14 -3.734 -1.235 -0.176
C15 -2.530 -1.739 -0.462
H16 3.719 2.933 0.432
H17 5.160 3.297 -0.553
H18 3.497 3.077 -1.289
H19 4.278 -1.152 -0.874
H20 2.292 -2.588 -0.670
H21 0.760 0.147 -0.227
H22 -0.695 0.359 1.485
H23 -2.961 1.197 1.960
H24 -5.306 0.849 1.781
H25 -5.973 -0.267 0.772
H26 -4.659 -1.709 -0.666
H27 -2.377 -2.600 -1.126

Forces:
C1 70.5 -13.6 -64.2
C2 48.5 15.7 6.0
O3 -46.3 17.0 3.7
O4 -5.1 7.9 2.0
C5 -15.4 8.7 -4.7
C6 -16.9 -9.5 4.6
C7 32.9 43.6 -9.7
N8 -26.3 0.8 12.6
C9 -2.0 -36.6 -14.9
C10 -24.6 8.1 -3.2
C11 26.0 -2.8 4.8
C12 29.3 -23.0 -19.2
N13 -12.2 27.5 20.7
C14 -93.4 -9.8 -18.1
C15 54.3 -5.4 -3.9
H16 -27.3 9.5 51.2
H17 -39.7 -22.2 2.0
H18 -0.4 2.1 3.5
H19 21.6 -13.7 -2.2
H20 -0.8 -0.5 0.4
H21 4.5 -30.4 1.3
H22 5.4 2.3 4.1
H23 0.5 12.7 10.2
H24 -0.4 -2.1 -8.9
H25 -11.3 -14.2 -5.1
H26 32.7 16.2 18.0
H27 -4.1 11.7 8.8

Bond to hydrogen, length, relaxed length, force on H away from its neighbour:
C1–H16 1.023 1.088 58.7
C1–H17 1.154 1.084 -45.5
C1–H18 1.089 1.088 -1.7
C5–H19 1.051 1.079 24.9
C6–H20 1.079 1.080 0.4
C7–H21 1.139 1.092 -30.5
C10–H22 1.071 1.081 7.1
C11–H23 1.064 1.083 16.1
N13–H24 1.015 1.007 -8.7
N13–H25 0.990 1.006 18.2
C14–H26 1.149 1.082 -40.7
C15–H27 1.098 1.080 -15.1